Computed electron affinities of radicals (isolated molecules, 298.15 K, ±1.9 kJ/mol)

radical: anion; electron affinity (kJ/mol)
[NH]c1c[nH]c(NO)c1: [NH-]c1c[nH]c(NO)c1; 91
NC1=C[N]C(NO)=C1: Nc1c[n-]c(NO)c1; 167
Nc1c[nH]c([N]O)c1: Nc1c[nH]c([N-]O)c1; 71
Nc1c[nH]c(N[O])c1: Nc1c[nH]c(N[O-])c1; 87
COC(=O)C1([NH])CC1: COC(=O)C1([NH-])CC1; 95
CSC=N[O]: CSC=N[O-]; 179
N#C[CH]SC(=O)CF: N#C[CH-]SC(=O)CF; 218
N#CCSC(=O)[CH]F: N#CCSC(=O)[CH-]F; 253
C=CC([O])OC=CO: C=CC([O-])OC=CO; 331
C=CC(O)OC=C[O]: C=CC(O)OC=C[O-]; 204